Bond dissociation enthalpies of NC(=O)CC(=O)OCCl, calculated (isolated molecules, 298.15 K, from a machine-learned potential, ±0.02 eV)

bond	radicals formed	bond dissociation enthalpy (eV)
C-Cl	[CH2]OC(=O)CC(N)=O + chlorine atom, [Cl]	3.572
C-C	N[C]=O + [CH2]C(=O)OCCl	3.618
C-O	NC(=O)CC([O])=O + [CH2]Cl	3.813
C-C	[CH2]C(N)=O + O=[C]OCCl	3.954
C-H	NC(=O)[CH]C(=O)OCCl + hydrogen atom, [H]	4.034
C-O	NC(=O)C[C]=O + [O]CCl	4.214
C-H	NC(=O)CC(=O)O[CH]Cl + hydrogen atom, [H]	4.297
C-N	amino radical, [NH2] + O=[C]CC(=O)OCCl	4.412
N-H	[NH]C(=O)CC(=O)OCCl + hydrogen atom, [H]	4.973